Isomers of C8H14N2O4 (computed, isolated molecules, 298.15 K, ±0.6 kcal/mol)

isomer,ΔH relative to the lowest isomer listed (kcal/mol)
CC(=O)N[C@@H]1CN(OC(C)=O)CCO1,45.0
CC(=O)NN1CCO[C@@H](OC(C)=O)C1,32.9
COC(=O)N1CCO[C@@H](NC(C)=O)C1,9.2
COC(=O)N1CCN(C(=O)OC)CC1,6.4
COC(=O)CN(C)C(=O)CNC(C)=O,1.7
COC(=O)CC(=O)N(C)CNC(C)=O,0.0